# Reaction enthalpies from bond strengths (calculated, gas phase, 298.15 K, bond dissociation enthalpies in kcal/mol, ±0.6 kcal/mol)

Clc1csc(Cc2ccccc2)n1 + ClCl (chlorine) -> ClCc1ccccc1 (chloromethylbenzene) + Clc1csc(Cl)n1; broken C-C in Clc1csc(Cc2ccccc2)n1 93.0, Cl-Cl in ClCl (chlorine) 57.8; formed C-Cl in ClCc1ccccc1 (chloromethylbenzene) 71.6, C-Cl in Clc1csc(Cl)n1 93.3; ΔH 150.8 - 164.9 = -14.1 kcal/mol

CCc1cccc(C(=O)NCCl)c1 + [H][H] (hydrogen) -> CCc1cccc(C(N)=O)c1 + CCl (chloromethane); broken N-C in CCc1cccc(C(=O)NCCl)c1 93.0, H-H in [H][H] (hydrogen) 104.1; formed N-H in CCc1cccc(C(N)=O)c1 110.4, C-H in CCl (chloromethane) 99.1; ΔH 197.1 - 209.5 = -12.4 kcal/mol